Acidities, calculated (isolated molecules, 298.15 K, machine-learned potential, ±3 kJ/mol):

COC(=O)c1cc2cccc(OC(C)=O)c2[nH]1

ion formed: atom; deprotonation enthalpy (kJ/mol)
- COC(=O)c1cc2cccc(OC(C)=O)c2[n-]1: N; 1414
- [CH2-]C(=O)Oc1cccc2cc(C(=O)OC)[nH]c12: C; 1475

OCNCN1CCCC(NO)C2CCSCC21C#Cc1ncsn1

- [O-]NC1CCCN(CNCO)C2(C#Cc3ncsn3)CSCCC12: O; 1538
- [O-]CNCN1CCCC(NO)C2CCSCC21C#Cc1ncsn1: O; 1540
- OCNCN1CCCC([N-]O)C2CCSCC21C#Cc1ncsn1: N; 1566

C#Cc1nc(C=O)cc(CN)n1

- [C-]#Cc1nc(C=O)cc(CN)n1: C; 1505
- C#Cc1nc(C=O)cc(C[NH-])n1: N; 1556